Computed forces (±0.9 kJ/mol/Å), one bond to hydrogen stretched or pressed. Atoms in the order of the SMILES, hydrogens last

molecule                  bond     relaxed length (Å)  length (Å)  force on H, away from its neighbour (kJ/mol/Å)  energy above the relaxed shape (kJ/mol)
O=C[C@H]1CC[C@H](CCO)CC1  C8–H22   1.089               1.306       -381.3                                          50.8
CC#C/C=C(/C(N)=O)C1CC1    C11–H21  1.081               0.951       643.5                                           36.7